Bond dissociation enthalpies (calculated, isolated molecules, 298.15 K, some bonds left out, from a machine-learned potential, ±0.5 kcal/mol)

Nc1ccc(C(Cl)Cl)cc1

bond: radicals formed, bond dissociation enthalpy (kcal/mol)
C-H: Nc1c[c]c(C(Cl)Cl)cc1 + [H], 113.8
C-H: Nc1[c]cc(C(Cl)Cl)cc1 + [H], 113.5
C-N: [NH2] + ClC(Cl)c1cc[c]cc1, 105.2
C-C: Nc1cc[c]cc1 + Cl[CH]Cl, 100.3
C-H: Nc1ccc([C](Cl)Cl)cc1 + [H], 95.2
N-H: [NH]c1ccc(C(Cl)Cl)cc1 + [H], 91.8
C-Cl: Nc1ccc([CH]Cl)cc1 + [Cl], 67.2

COOCC(=O)CO

O-H: COOCC(=O)C[O] + [H], 108.7
C-O: [CH2]C(=O)COOC + [OH], 89.2
C-C: COOC[C]=O + [CH2]O, 82.6
C-H: COOCC(=O)[CH]O + [H], 80.2
C-O: [CH3] + [O]OCC(=O)CO, 69.6
C-O: CO[O] + [CH2]C(=O)CO, 61.3
O-O: C[O] + [O]CC(=O)CO, 39.2

C[Si](C)(C)n1ccnn1

C-H: C[Si](C)(C)n1[c]cnn1 + [H], 119.5
C-H: C[Si](C)(C)n1c[c]nn1 + [H], 118.9
N-Si: C[Si](C)C + C1=CN=N[N]1, 115.6
C-H: [CH2][Si](C)(C)n1ccnn1 + [H], 102.0
C-Si: [CH3] + C[Si](C)n1ccnn1, 94.1

CC(=O)OC1COC(OS(=O)(=O)O)C1

O-H: CC(=O)OC1COC(OS([O])(=O)=O)C1 + [H], 111.7
C-H: CC(=O)OC1[CH]C(OS(=O)(=O)O)OC1 + [H], 101.6
C-O: C[C]=O + [O]C1COC(OS(=O)(=O)O)C1, 101.5
C-H: CC(=O)OC1CO[C](OS(=O)(=O)O)C1 + [H], 100.9
C-H: CC(=O)O[C]1COC(OS(=O)(=O)O)C1 + [H], 99.4
C-H: [CH2]C(=O)OC1COC(OS(=O)(=O)O)C1 + [H], 98.7
C-H: CC(=O)OC1[CH]OC(OS(=O)(=O)O)C1 + [H], 97.1
C-C: [CH3] + O=[C]OC1COC(OS(=O)(=O)O)C1, 95.7
O-S: CC(=O)OC1COC(O[S](=O)=O)C1 + [OH], 94.9
C-O: CC(=O)OC1C[CH]OC1 + [O]S(=O)(=O)O, 94.9
C-O: CC([O])=O + O=S(=O)(O)OC1C[CH]CO1, 88.0
O-S: CC(=O)OC1COC([O])C1 + O=[S](=O)O, 86.0

O=CN1CCC(S)CC1

C-H: O=CN1C[CH]C(S)CC1 + [H], 101.1
C-N: [CH]=O + SC1CC[N]CC1, 94.9
C-H: O=[C]N1CCC(S)CC1 + [H], 94.3
C-H: O=CN1[CH]CC(S)CC1 + [H], 94.2
C-H: O=CN1CC[C](S)CC1 + [H], 93.4
S-H: O=CN1CCC([S])CC1 + [H], 87.9
C-S: O=CN1CC[CH]CC1 + [SH], 74.6

CCOC(=O)NCC(C)C

N-H: CCOC(=O)[N]CC(C)C + [H], 107.2
C-H: [CH2]COC(=O)NCC(C)C + [H], 102.9
C-H: [CH2]C(C)CNC(=O)OCC + [H], 101.8
C-N: CCO[C]=O + CC(C)C[NH], 101.5
C-O: CC[O] + CC(C)CN[C]=O, 99.4
C-H: C[CH]OC(=O)NCC(C)C + [H], 97.6
C-H: CCOC(=O)NC[C](C)C + [H], 97.5
C-N: CCOC([NH])=O + [CH2]C(C)C, 96.9
C-H: CCOC(=O)N[CH]C(C)C + [H], 94.4
C-C: [CH3] + [CH2]OC(=O)NCC(C)C, 90.0
C-C: C[CH]CNC(=O)OCC + [CH3], 89.7
C-O: [CH2]C + CC(C)CNC([O])=O, 89.1
C-C: [CH2]NC(=O)OCC + C[CH]C, 82.6

CC(C)(C)C[SiH2]N

N-H: CC(C)(C)C[SiH2][NH] + [H], 109.9
N-Si: CC(C)(C)C[SiH2] + [NH2], 105.0
C-H: [CH2]C(C)(C)C[SiH2]N + [H], 102.3
C-H: CC(C)(C)[CH][SiH2]N + [H], 97.3
Si-H: CC(C)(C)C[SiH]N + [H], 91.3
C-Si: [CH2]C(C)(C)C + N[SiH2], 86.0
C-C: [CH3] + C[C](C)C[SiH2]N, 84.5
C-C: C[C](C)C + [CH2][SiH2]N, 82.6

COC(=O)CC(O)C[N+](=O)[O-]

O-H: COC(=O)CC([O])C[N+](=O)[O-] + [H], 109.9
C-O: C[O] + O=[C]CC(O)C[N+](=O)[O-], 101.9
C-H: [CH2]OC(=O)CC(O)C[N+](=O)[O-] + [H], 100.1
C-H: COC(=O)CC(O)[CH][N+](=O)[O-] + [H], 98.0
C-O: COC(=O)C[CH]C[N+](=O)[O-] + [OH], 97.0
C-H: COC(=O)[CH]C(O)C[N+](=O)[O-] + [H], 96.2
C-C: CO[C]=O + [CH2]C(O)C[N+](=O)[O-], 95.2
C-H: COC(=O)C[C](O)C[N+](=O)[O-] + [H], 91.9
C-O: [CH3] + [O]C(=O)CC(O)C[N+](=O)[O-], 90.1
C-C: COC(=O)C[CH]O + [CH2][N+](=O)[O-], 86.5
C-C: [CH2]C(=O)OC + O=[N+]([O-])C[CH]O, 82.8
C-N: [CH2]C(O)CC(=O)OC + O=[N+][O-], 61.7